Calculated bond dissociation enthalpies (gas phase, 298.15 K, some bonds left out, machine-learned potential, ±0.02 eV)

**O=C(CC(F)F)NO**

bond	radicals formed	bond dissociation enthalpy (eV)
C-F	O=C(C[CH]F)NO + fluorine atom ([F])	5.246
C-H	O=C(C[C](F)F)NO + hydrogen atom ([H])	4.476
C-H	O=C([CH]C(F)F)NO + hydrogen atom ([H])	4.354
C-C	[CH2]C(=O)NO + F[CH]F	3.923
N-H	O=C(CC(F)F)[N]O + hydrogen atom ([H])	3.733
C-N	O=[C]CC(F)F + [NH]O	3.455
O-H	[O]NC(=O)CC(F)F + hydrogen atom ([H])	3.428
N-O	[NH]C(=O)CC(F)F + hydroxyl radical ([OH])	3.079

**O=C(CC1CC1)NO**

bond	radicals formed	bond dissociation enthalpy (eV)
C-H	O=C(CC1[CH]C1)NO + hydrogen atom ([H])	4.706
C-H	O=C(C[C]1CC1)NO + hydrogen atom ([H])	4.589
C-C	[CH2]C(=O)NO + [CH]1CC1	4.093
C-H	O=C([CH]C1CC1)NO + hydrogen atom ([H])	3.908
N-H	O=C(CC1CC1)[N]O + hydrogen atom ([H])	3.682
C-N	O=[C]CC1CC1 + [NH]O	3.383
O-H	[O]NC(=O)CC1CC1 + hydrogen atom ([H])	3.382
N-O	[NH]C(=O)CC1CC1 + hydroxyl radical ([OH])	3.052

**O=C(CCCO)NO**

bond	radicals formed	bond dissociation enthalpy (eV)
O-H	[O]CCCC(=O)NO + hydrogen atom ([H])	4.587
C-H	O=C(C[CH]CO)NO + hydrogen atom ([H])	4.302
C-O	[CH2]CCC(=O)NO + hydroxyl radical ([OH])	4.168
C-H	O=C([CH]CCO)NO + hydrogen atom ([H])	4.077
C-H	O=C(CC[CH]O)NO + hydrogen atom ([H])	4.042
C-C	[CH2]CC(=O)NO + [CH2]O	3.847
C-C	[CH2]C(=O)NO + [CH2]CO	3.807
N-H	O=C(CCCO)[N]O + hydrogen atom ([H])	3.738
C-N	O=[C]CCCO + [NH]O	3.442
O-H	[O]NC(=O)CCCO + hydrogen atom ([H])	3.436
N-O	[NH]C(=O)CCCO + hydroxyl radical ([OH])	3.118

**O=C(CCc1ccccc1)NO**

bond	radicals formed	bond dissociation enthalpy (eV)
C-H	O=C(CCc1cc[c]cc1)NO + hydrogen atom ([H])	4.902
C-H	O=C(CCc1c[c]ccc1)NO + hydrogen atom ([H])	4.884
C-H	O=C(CCc1[c]cccc1)NO + hydrogen atom ([H])	4.875
C-C	[CH2]CC(=O)NO + phenyl radical ([c]1ccccc1)	4.529
C-H	O=C([CH]Cc1ccccc1)NO + hydrogen atom ([H])	4.112
C-H	O=C(C[CH]c1ccccc1)NO + hydrogen atom ([H])	3.844
N-H	O=C(CCc1ccccc1)[N]O + hydrogen atom ([H])	3.735
C-N	O=[C]CCc1ccccc1 + [NH]O	3.440
O-H	[O]NC(=O)CCc1ccccc1 + hydrogen atom ([H])	3.436
C-C	[CH2]C(=O)NO + benzyl radical ([CH2]c1ccccc1)	3.258
N-O	[NH]C(=O)CCc1ccccc1 + hydroxyl radical ([OH])	3.098

**O=C(CF)NO**

bond	radicals formed	bond dissociation enthalpy (eV)
C-F	[CH2]C(=O)NO + fluorine atom ([F])	4.613
C-H	O=C([CH]F)NO + hydrogen atom ([H])	4.135
N-H	O=C(CF)[N]O + hydrogen atom ([H])	3.829
O-H	[O]NC(=O)CF + hydrogen atom ([H])	3.527
C-N	O=[C]CF + [NH]O	3.470
N-O	[NH]C(=O)CF + hydroxyl radical ([OH])	3.163

**O=C(C[N+](=O)[O-])NO**

bond	radicals formed	bond dissociation enthalpy (eV)
C-H	O=C([CH][N+](=O)[O-])NO + hydrogen atom ([H])	4.107
N-H	O=C(C[N+](=O)[O-])[N]O + hydrogen atom ([H])	3.825
O-H	[O]NC(=O)C[N+](=O)[O-] + hydrogen atom ([H])	3.495
C-N	O=[C]C[N+](=O)[O-] + [NH]O	3.453
N-O	[NH]C(=O)C[N+](=O)[O-] + hydroxyl radical ([OH])	3.104
C-N	[CH2]C(=O)NO + O=[N+][O-]	2.285

**O=C(C[SiH3])NO**

bond	radicals formed	bond dissociation enthalpy (eV)
C-H	O=C([CH][SiH3])NO + hydrogen atom ([H])	4.128
Si-H	O=C(C[SiH2])NO + hydrogen atom ([H])	4.033
N-H	O=C(C[SiH3])[N]O + hydrogen atom ([H])	3.654
C-Si	[CH2]C(=O)NO + [SiH3]	3.615
C-N	O=[C]C[SiH3] + [NH]O	3.361
O-H	[O]NC(=O)C[SiH3] + hydrogen atom ([H])	3.354
N-O	[NH]C(=O)C[SiH3] + hydroxyl radical ([OH])	3.028

**O=C(Cc1ccco1)NO**

bond	radicals formed	bond dissociation enthalpy (eV)
C-H	O=C(Cc1[c]cco1)NO + hydrogen atom ([H])	5.221
C-H	O=C(Cc1cc[c]o1)NO + hydrogen atom ([H])	5.218
C-H	O=C(Cc1c[c]co1)NO + hydrogen atom ([H])	5.215
C-C	[CH2]C(=O)NO + [c]1ccco1	4.689
N-H	O=C(Cc1ccco1)[N]O + hydrogen atom ([H])	3.769
C-H	O=C([CH]c1ccco1)NO + hydrogen atom ([H])	3.548
C-N	O=[C]Cc1ccco1 + [NH]O	3.472
O-H	[O]NC(=O)Cc1ccco1 + hydrogen atom ([H])	3.470
N-O	[NH]C(=O)Cc1ccco1 + hydroxyl radical ([OH])	3.125